**Computed proton affinities (gas phase, 298.15 K, ±2 kJ/mol)**

CC1c2c(cccc2[Si](C)(C)COC(C#N)P(C)C)CC1C(F)F:

ion formed,atom,proton affinity (kJ/mol)
CC1c2c(cccc2[Si](C)(C)COC(C#N)[PH+](C)C)CC1C(F)F,P,943.1
CC1c2c(cccc2[Si](C)(C)C[OH+]C(C#N)P(C)C)CC1C(F)F,O,841.0
CC1c2c(cccc2[Si](C)(C)COC(C#[NH+])P(C)C)CC1C(F)F,N,831.0

CP(C)(=O)Cc1ccc([N+](=O)[O-])cc1:

ion formed,atom,proton affinity (kJ/mol)
CP(C)(=[OH+])Cc1ccc([N+](=O)[O-])cc1,O,907.4

C#CC(CS)CCC=C:

ion formed,atom,proton affinity (kJ/mol)
C#CC(C[SH2+])CCC=C,S,809.0